Calculated enthalpies of isomers (gas phase, 298.15 K, ±1.9 kJ/mol)

**C21H31NO**

| isomer | relative enthalpy (kJ/mol) |
| --- | --- |
| CCc1cc(OC[C@@H]2CC[C@@]34CCC[C@H]3CCC[C@@H]4C2)ccn1 | 70 |
| CCc1cc(OC[C@@H]2CC[C@@]34CCC[C@@H]3CCC[C@H]4C2)ccn1 | 15 |
| CCc1cc(OC[C@@H]2CC[C@@]34CCC[C@H]3CCC[C@H]4C2)ccn1 | 8 |
| CCc1cc(OC[C@@H]2CC[C@@]34CCC[C@@H]3CCC[C@@H]4C2)ccn1 | 0 |

**C11H14ClFO2**

| isomer | relative enthalpy (kJ/mol) |
| --- | --- |
| COC(CF)(Cc1ccc(Cl)cc1)OC | 14 |
| COC(CCCl)(OC)c1ccc(F)cc1 | 0 |

**C6H7BO3**

| isomer | relative enthalpy (kJ/mol) |
| --- | --- |
| O=C(O)CBc1ccco1 | 349 |
| C#CCC(=C=O)CB(O)O | 290 |
| C#C/C=C\[C@@H](C=O)B(O)O | 261 |
| CC#CC(=C=O)CB(O)O | 258 |
| OB(O)/C=C/c1ccco1 | 124 |
| C=Cc1ccc(B(O)O)o1 | 110 |
| O=C1C=CC=C[C@@H]1B(O)O | 74 |
| OB(O)c1cccc(O)c1 | 17 |
| OB(O)c1ccc(O)cc1 | 16 |
| OB(O)c1ccccc1O | 0 |